Relaxed molecules, computed positions (Å). Atoms in the order of the SMILES, hydrogens last

O=P(O)(O)Oc1cccc(-c2ccc(Cl)cc2)c1

atom x y z
O1 0.341 -2.565 -2.405
P2 1.431 -1.810 -3.006
O3 1.007 -0.793 -4.133
O4 2.559 -2.670 -3.687
O5 2.299 -0.901 -2.050
C6 1.690 0.093 -1.283
C7 2.111 1.398 -1.472
C8 1.550 2.393 -0.680
C9 0.588 2.081 0.271
C10 0.172 0.760 0.455
C11 -0.860 0.415 1.455
C12 -0.926 1.083 2.680
C13 -1.896 0.762 3.620
C14 -2.815 -0.237 3.331
Cl15 -4.031 -0.639 4.496
C16 -2.774 -0.917 2.123
C17 -1.796 -0.588 1.193
C18 0.741 -0.245 -0.332
H19 0.138 -1.005 -4.485
H20 2.568 -3.567 -3.341
H21 2.854 1.617 -2.224
H22 1.858 3.420 -0.818
H23 0.140 2.870 0.859
H24 -0.197 1.846 2.914
H25 -1.937 1.273 4.571
H26 -3.503 -1.686 1.911
H27 -1.774 -1.108 0.245
H28 0.457 -1.279 -0.210

O=C(O)CCC[C@H](F)Cl

atom x y z
O1 1.746 1.460 -0.390
C2 0.800 1.560 -1.128
O3 0.879 2.158 -2.333
C4 -0.595 1.075 -0.842
C5 -0.687 0.247 0.428
C6 -0.019 -1.113 0.276
C7 0.048 -1.878 1.569
F8 0.712 -3.055 1.375
Cl9 -1.575 -2.263 2.195
H10 1.792 2.457 -2.429
H11 -1.226 1.964 -0.778
H12 -0.946 0.521 -1.714
H13 -0.217 0.797 1.244
H14 -1.735 0.110 0.688
H15 -0.546 -1.725 -0.457
H16 1.012 -0.987 -0.059
H17 0.556 -1.330 2.359

NCC(CN)CC=O

atom x y z
N1 0.658 2.349 0.321
C2 0.683 1.183 -0.563
C3 -0.081 0.025 0.067
C4 0.682 -0.549 1.253
N5 -0.158 -1.498 1.988
C6 -0.382 -1.056 -0.957
C7 -1.480 -0.718 -1.921
O8 -2.152 0.285 -1.876
H9 1.281 3.067 -0.024
H10 -0.271 2.750 0.318
H11 0.271 1.390 -1.556
H12 1.726 0.885 -0.700
H13 -1.037 0.419 0.429
H14 1.048 0.279 1.862
H15 1.552 -1.095 0.880
H16 -0.892 -0.995 2.471
H17 0.384 -1.963 2.703
H18 -0.676 -1.981 -0.449
H19 0.510 -1.309 -1.542
H20 -1.665 -1.472 -2.708

O=C/C=C\C=C\c1ccco1

atom x y z
O1 -4.904 -0.902 -0.379
C2 -3.700 -0.775 -0.271
C3 -2.804 -1.900 -0.008
C4 -1.462 -1.803 0.120
C5 -0.661 -0.605 0.026
C6 0.679 -0.650 0.174
C7 1.553 0.486 0.093
C8 2.908 0.600 0.213
C9 3.217 1.981 0.034
C10 2.031 2.602 -0.180
O11 1.006 1.711 -0.149
H12 -3.241 0.221 -0.374
H13 -3.289 -2.863 0.085
H14 -0.909 -2.716 0.316
H15 -1.133 0.347 -0.169
H16 1.167 -1.597 0.370
H17 3.593 -0.208 0.404
H18 4.186 2.448 0.060
H19 1.758 3.624 -0.364

FC(F)(F)[C@H]1CC[C@@H]1c1ccccc1

atom x y z
F1 -0.411 2.467 2.993
C2 -0.886 1.640 2.051
F3 -1.988 1.066 2.558
F4 -1.281 2.396 1.019
C5 0.139 0.632 1.634
C6 0.573 -0.438 2.654
C7 0.607 -1.450 1.487
C8 -0.312 -0.500 0.677
C9 -0.120 -0.329 -0.798
C10 1.145 -0.092 -1.338
C11 1.312 0.082 -2.706
C12 0.214 0.021 -3.558
C13 -1.049 -0.215 -3.033
C14 -1.212 -0.387 -1.661
H15 0.990 1.176 1.226
H16 1.490 -0.257 3.205
H17 -0.234 -0.659 3.351
H18 1.598 -1.509 1.040
H19 0.238 -2.456 1.671
H20 -1.355 -0.742 0.888
H21 2.010 -0.041 -0.689
H22 2.300 0.265 -3.107
H23 0.344 0.158 -4.623
H24 -1.910 -0.262 -3.686
H25 -2.199 -0.566 -1.255

C=CCC/C(O)=C\c1ccc([N+](=O)[O-])cc1

atom x y z
C1 -0.439 -2.162 -3.513
C2 -1.532 -1.710 -2.901
C3 -1.728 -1.703 -1.419
C4 -1.907 -0.275 -0.884
C5 -2.150 -0.250 0.587
O6 -3.418 -0.675 0.863
C7 -1.307 0.137 1.561
C8 0.074 0.598 1.416
C9 0.963 0.097 0.455
C10 2.263 0.569 0.365
C11 2.684 1.541 1.259
N12 4.059 2.040 1.173
O13 4.417 2.864 2.002
O14 4.767 1.602 0.277
C15 1.848 2.040 2.246
C16 0.551 1.562 2.316
H17 0.386 -2.580 -2.951
H18 -0.343 -2.137 -4.589
H19 -2.341 -1.298 -3.496
H20 -2.614 -2.281 -1.152
H21 -0.874 -2.179 -0.932
H22 -2.779 0.175 -1.364
H23 -1.042 0.335 -1.135
H24 -3.544 -0.699 1.816
H25 -1.700 0.162 2.573
H26 0.649 -0.691 -0.213
H27 2.952 0.187 -0.371
H28 2.217 2.786 2.932
H29 -0.115 1.947 3.077